Computed geometry (gas phase, Å, at the energy minimum)

37
C11H17F2N5O2
H 1.1950 0.3968 -1.9874
H -3.2612 0.9485 -0.5861
N -2.4935 -1.7009 -1.2059
H 1.5807 -2.5367 -1.2480
H 3.4087 -1.0466 0.7434
O 0.1248 0.1911 3.5790
H -2.7446 0.8519 -2.2843
H 3.5491 -0.0769 2.2207
N -1.2314 0.3599 -0.9573
H 0.5017 2.3461 -1.1912
C -0.1616 1.1646 2.7081
C 2.8448 -0.5578 1.5464
H -0.7570 2.9376 -0.0988
C -2.4316 1.1226 -1.2770
O 0.1096 2.3107 2.8994
N 1.8838 0.4291 1.0782
C 1.5076 -0.3831 -1.2928
F -1.4284 -0.5530 1.6666
C -1.3308 -1.0010 -1.2315
H -2.2137 2.1844 -1.2674
C -0.4017 -1.9321 -1.6406
C 0.0926 2.2668 -0.1858
H 0.8216 2.6037 0.5439
N -1.0391 -3.1208 -1.8238
H 1.3487 -1.8818 -2.8561
H -0.2629 -0.6357 3.2710
C -0.9884 0.7345 1.4737
N -2.3097 -2.9793 -1.5814
H 0.6158 -1.0654 0.5255
C 0.9388 -0.1062 0.1113
H 2.3737 1.2232 0.6881
F -2.1025 1.5076 1.4797
C 1.0676 -1.7527 -1.8104
H 2.3188 -1.3300 2.1073
H -3.4145 -1.3862 -0.9593
H 2.5965 -0.3513 -1.2420
C -0.3075 0.8184 0.0848

Structure: CN[C@@H]1CCc2nn[nH]c2N(C)[C@@]1(C)C(F)(F)C(=O)O